**Conformers, computed (gas phase, atoms numbered as in the SMILES, hydrogens last, from a machine-learned potential, ±0.1 kcal/mol)**

CS(=O)(=O)/C(=N/CN[C@H]1C[C@@H]2CC[C@@H]21)c1ccccc1:

| conformer | shape | ΔE (kcal/mol) |
| --- | --- | --- |
| 1 | C1-S2-C5-N6 -2°; C5-N6-C7-N8 -129°; N6-C7-N8-C9 62°; C7-N8-C9-C10 174°; S2-C5-C15-C16 119° | 0.00 |
| 2 | C1-S2-C5-N6 -3°; C5-N6-C7-N8 126°; N6-C7-N8-C9 -64°; C7-N8-C9-C10 -176°; S2-C5-C15-C16 -121° | 0.38 |
| 3 | C1-S2-C5-N6 0°; C5-N6-C7-N8 130°; N6-C7-N8-C9 -61°; C7-N8-C9-C10 -174°; S2-C5-C15-C16 60° | 0.39 |
| 4 | C1-S2-C5-N6 6°; C5-N6-C7-N8 -140°; N6-C7-N8-C9 -60°; C7-N8-C9-C10 81°; S2-C5-C15-C16 -55° | 1.79 |
| 5 | C1-S2-C5-N6 0°; C5-N6-C7-N8 -118°; N6-C7-N8-C9 -58°; C7-N8-C9-C10 80°; S2-C5-C15-C16 -110° | 2.35 |

CS(=O)(=O)/C(=N/O)[C@]12C[C@@](Cl)(Br)[C@@H](C(=O)O)[C@@]1(C(=O)O)[N@@]2CO:

| conformer | shape | ΔE (kcal/mol) |
| --- | --- | --- |
| 1 | C1-S2-C5-N6 12°; C5-N6-O7-H27 175°; S2-C5-C8-C9 -99°; C10-C13-C14-O15 105°; C13-C14-O16-H31 179°; hydrogen bond O20-H···N21 1.98 Å | 0.00 |
| 2 | C1-S2-C5-N6 96°; C5-N6-O7-H27 -179°; S2-C5-C8-C9 -108°; C10-C13-C14-O15 109°; C13-C14-O16-H31 179°; hydrogen bond O23-H···O3 1.95 Å | 1.06 |
| 3 | C1-S2-C5-N6 -17°; C5-N6-O7-H27 179°; S2-C5-C8-C9 -119°; C10-C13-C14-O15 30°; C13-C14-O16-H31 -6°; hydrogen bond O16-H···O19 1.94 Å; hydrogen bond O20-H···O3 1.94 Å; hydrogen bond O20-H···N21 2.27 Å; hydrogen bond O23-H···O15 1.82 Å | 1.75 |
| 4 | C1-S2-C5-N6 -16°; C5-N6-O7-H27 176°; S2-C5-C8-C9 -112°; C10-C13-C14-O15 -68°; C13-C14-O16-H31 177°; hydrogen bond O20-H···O4 2.27 Å; hydrogen bond O20-H···N21 2.08 Å | 2.49 |
| 5 | C1-S2-C5-N6 -31°; C5-N6-O7-H27 179°; S2-C5-C8-C9 -113°; C10-C13-C14-O15 108°; C13-C14-O16-H31 179°; hydrogen bond O23-H···O3 1.99 Å | 3.31 |

CS(=O)(=O)/C(=N/O)[C@H]1CCN[C@H](S(=O)(=O)Nc2cnc[nH]2)C1:

| conformer | shape | ΔE (kcal/mol) |
| --- | --- | --- |
| 1 | C1-S2-C5-N6 -7°; C5-N6-O7-H26 178°; S2-C5-C8-C9 -92°; N11-C12-S13-O14 -62°; C12-S13-N16-C17 -88°; C5 on C8 equatorial; S13 on C12 axial; hydrogen bond N21-H···O14 2.25 Å | 0.00 |
| 2 | C1-S2-C5-N6 -7°; C5-N6-O7-H26 178°; S2-C5-C8-C9 -94°; N11-C12-S13-O14 -53°; C12-S13-N16-C17 79°; C5 on C8 equatorial; S13 on C12 axial; hydrogen bond N21-H···O15 2.26 Å | 0.05 |
| 3 | C1-S2-C5-N6 6°; C5-N6-O7-H26 178°; S2-C5-C8-C9 -103°; N11-C12-S13-O14 -47°; C12-S13-N16-C17 60°; C5 on C8 axial; S13 on C12 equatorial | 1.07 |
| 4 | C1-S2-C5-N6 -3°; C5-N6-O7-H26 176°; S2-C5-C8-C9 -102°; N11-C12-S13-O14 47°; C12-S13-N16-C17 -73°; hydrogen bond N21-H···O15 2.18 Å | 2.16 |
| 5 | C1-S2-C5-N6 8°; C5-N6-O7-H26 -179°; S2-C5-C8-C9 -30°; N11-C12-S13-O14 -49°; C12-S13-N16-C17 64° | 5.21 |

CS(=O)(=O)/C(=N\O)[C@H]1CCN[C@H](S(=O)(=O)Nc2cnc[nH]2)C1:

| conformer | shape | ΔE (kcal/mol) |
| --- | --- | --- |
| 1 | C1-S2-C5-N6 58°; C5-N6-O7-H26 178°; S2-C5-C8-C9 172°; N11-C12-S13-O14 -52°; C12-S13-N16-C17 -55°; C5 on C8 equatorial; S13 on C12 axial; hydrogen bond N16-H···O3 2.18 Å | 0.00 |
| 2 | C1-S2-C5-N6 59°; C5-N6-O7-H26 176°; S2-C5-C8-C9 -60°; N11-C12-S13-O14 -75°; C12-S13-N16-C17 67°; C5 on C8 equatorial; S13 on C12 axial; hydrogen bond N21-H···O14 2.23 Å | 2.11 |
| 3 | C1-S2-C5-N6 168°; C5-N6-O7-H26 180°; S2-C5-C8-C9 163°; N11-C12-S13-O14 176°; C12-S13-N16-C17 79°; C5 on C8 equatorial; S13 on C12 axial | 4.68 |
| 4 | C1-S2-C5-N6 -52°; C5-N6-O7-H26 -177°; S2-C5-C8-C9 -73°; N11-C12-S13-O14 56°; C12-S13-N16-C17 -63° | 7.97 |
| 5 | C1-S2-C5-N6 -58°; C5-N6-O7-H26 -177°; S2-C5-C8-C9 -66°; N11-C12-S13-O14 -179°; C12-S13-N16-C17 -96°; hydrogen bond N21-H···N11 2.09 Å | 8.34 |